## Computed reaction energies (gas phase, 298.15 K, machine-learned potential, ±1 kcal/mol)

{"reaction": "CC(C)(C)c1ccc2cccc([N+](=O)[O-])c2c1 + chlorine, ClCl = CC(C)(CCl)c1ccc2cccc([N+](=O)[O-])c2c1 + hydrogen chloride, Cl", "type": "chlorination of a saturated carbon", "delta_h_kcal_per_mol": -28.2}
{"reaction": "CC(C)(C)c1ccc2cccc([N+](=O)[O-])c2c1 + chlorine, ClCl = CC(C)(C)c1cc2c([N+](=O)[O-])cccc2cc1Cl + hydrogen chloride, Cl", "type": "chlorination of the aromatic ring", "delta_h_kcal_per_mol": -25.1}
{"reaction": "CC(C)(C)c1ccc2cccc([N+](=O)[O-])c2c1 + methane, C = ethane, CC + CC(C)c1ccc2cccc([N+](=O)[O-])c2c1", "type": "exchange of groups with methane", "delta_h_kcal_per_mol": 4.0}
{"reaction": "CC(C)(C)c1ccc2cccc([N+](=O)[O-])c2c1 + nitric acid, O[N+](=O)[O-] = CC(C)(C)c1ccc2ccc([N+](=O)[O-])c([N+](=O)[O-])c2c1 + water, O", "type": "nitration of the aromatic ring with nitric acid", "delta_h_kcal_per_mol": -22.5}